## Conformers of FC(F)(F)O[C@@H]1CCCC[C@H]2S[C@@]12Oc1ccc2ccnnc2n1, calculated (isolated molecules, atoms numbered as in the SMILES, hydrogens last, from a machine-learned potential, ±0.4 kJ/mol)

| conformer | shape | relative energy (kJ/mol) |
| --- | --- | --- |
| 1 | F1-C2-O5-C6 -62°; C2-O5-C6-C7 -108°; S12-C13-O14-C15 70°; C13-O14-C15-C16 -178° | 0.00 |
| 2 | F1-C2-O5-C6 176°; C2-O5-C6-C7 -106°; S12-C13-O14-C15 -133°; C13-O14-C15-C16 -174° | 10.56 |
| 3 | F1-C2-O5-C6 48°; C2-O5-C6-C7 -158°; S12-C13-O14-C15 -126°; C13-O14-C15-C16 175° | 15.31 |